## Electron affinities of radicals, calculated (isolated molecules, 298.15 K, machine-learned potential, ±2 kJ/mol)

radical	anion	electron affinity (kJ/mol)
CC(=O)c1cccc(NC(=O)[CH]N)c1	CC(=O)c1cccc(NC(=O)[CH-]N)c1	145
CC(=O)c1cccc(NC(=O)[CH]O)c1	CC(=O)c1cccc(NC(=O)[CH-]O)c1	159
[CH2]C(=O)c1cccc(NC(=O)CN)c1	[CH2-]C(=O)c1cccc(NC(=O)CN)c1	208
[CH2]C(=O)c1cccc(NC(=O)CS(C)(=O)=O)c1	[CH2-]C(=O)c1cccc(NC(=O)CS(C)(=O)=O)c1	222
[CH2]C(=O)c1cccc(NC(=O)CO)c1	[CH2-]C(=O)c1cccc(NC(=O)CO)c1	227
[CH2]S(=O)(=O)CC(=O)Nc1cccc(C(C)=O)c1	[CH2-]S(=O)(=O)CC(=O)Nc1cccc(C(C)=O)c1	291
CC(=O)c1cccc([N]C(=O)CN)c1	CC(=O)c1cccc([N-]C(=O)CN)c1	306
CC(=O)c1cccc([N]C(=O)CO)c1	CC(=O)c1cccc([N-]C(=O)CO)c1	323
CC(=O)c1cccc([N]C(=O)CS(C)(=O)=O)c1	CC(=O)c1cccc([N-]C(=O)CS(C)(=O)=O)c1	330
CC(=O)c1cccc(NC(=O)[CH]S(C)(=O)=O)c1	CC(=O)c1cccc(NC(=O)[CH-]S(C)(=O)=O)c1	338